## Reaction thermochemistry, calculated (gas phase, 298.15 K, ±3 kJ/mol)

reaction                                                                        type                                             heat of reaction (kJ/mol)
Cc1occc1CO + nitric acid, O[N+](=O)[O-] -> Cc1oc([N+](=O)[O-])cc1CO + water, O  nitration of the aromatic ring with nitric acid  -109.7
Cc1occc1CO + nitric acid, O[N+](=O)[O-] -> Cc1occ([N+](=O)[O-])c1CO + water, O  nitration of the aromatic ring with nitric acid  -125.4
Cc1occc1CO + chlorine, ClCl -> Cc1occ(Cl)c1CO + hydrogen chloride, Cl           chlorination of the aromatic ring                -114.8